**Bonds broken and formed, calculated (isolated molecules, 298.15 K, bond dissociation enthalpies in kJ/mol, machine-learned potential, ±2 kJ/mol)**

C=CCS(=O)(=O)NCCN + chlorine (ClCl) → vinyl chloride (C=CCl) + NCCNS(=O)(=O)CCl
Broken: C-C in C=CCS(=O)(=O)NCCN 431.8, Cl-Cl in chlorine (ClCl) 242.0
Formed: C-Cl in vinyl chloride (C=CCl) 396.0, C-Cl in NCCNS(=O)(=O)CCl 344.3
ΔH = 673.8 - 740.3 = -66.5 kJ/mol

O=Cc1cccc(C(=O)O)c1 + hydrogen bromide (Br) → O=Cc1cccc(Br)c1 + formic acid (O=CO)
Broken: C-C in O=Cc1cccc(C(=O)O)c1 445.7, Br-H in hydrogen bromide (Br) 364.7
Formed: C-Br in O=Cc1cccc(Br)c1 341.3, C-H in formic acid (O=CO) 411.6
ΔH = 810.4 - 752.9 = 57.5 kJ/mol

CCC1CC(F)C(=O)O1 + bromine (BrBr) → bromoethane (CCBr) + O=C1OC(Br)CC1F
Broken: C-C in CCC1CC(F)C(=O)O1 376.6, Br-Br in bromine (BrBr) 192.5
Formed: C-Br in bromoethane (CCBr) 296.5, C-Br in O=C1OC(Br)CC1F 285.0
ΔH = 569.1 - 581.5 = -12.4 kJ/mol

CC(=O)c1ccccc1CN + water (O) → NCc1ccccc1O + acetaldehyde (CC=O)
Broken: C-C in CC(=O)c1ccccc1CN 404.0, O-H in water (O) 496.4
Formed: C-O in NCc1ccccc1O 488.2, C-H in acetaldehyde (CC=O) 372.9
ΔH = 900.4 - 861.1 = 39.3 kJ/mol

CC(=O)OCNC(=O)CS + methane (C) → CC(=O)CS + CC(=O)OCN
Broken: C-N in CC(=O)OCNC(=O)CS 416.4, C-H in methane (C) 438.0
Formed: C-C in CC(=O)CS 355.0, N-H in CC(=O)OCN 432.5
ΔH = 854.4 - 787.5 = 66.9 kJ/mol